Bond dissociation enthalpy by substituent, calculated (gas phase, 298.15 K, machine-learned potential, ±0.5 kcal/mol)

substituent: molecule | product | bond dissociation enthalpy (kcal/mol)
bromo: C=CCC(N)CBr | C=CC[CH]CBr + [NH2] | 84.5
tert-butyl: C=CCC(N)CC(C)(C)C | C=CC[CH]CC(C)(C)C + [NH2] | 84.9
nitro: C=CCC(N)C[N+](=O)[O-] | C=CC[CH]C[N+](=O)[O-] + [NH2] | 86.3
trifluoromethyl: C=CCC(N)CC(F)(F)F | C=CC[CH]CC(F)(F)F + [NH2] | 86.6
H: C=CCC(C)N | C=CC[CH]C + [NH2] | 86.8
formyl: C=CCC(N)CC=O | C=CC[CH]CC=O + [NH2] | 86.9
aminomethyl: C=CCC(N)CCN | C=CC[CH]CCN + [NH2] | 87.1
dimethylamino: C=CCC(N)CN(C)C | C=CC[CH]CN(C)C + [NH2] | 87.3
benzyl: C=CCC(N)CCc1ccccc1 | C=CC[CH]CCc1ccccc1 + [NH2] | 87.5
fluoro: C=CCC(N)CF | C=CC[CH]CF + [NH2] | 87.9
methoxy: C=CCC(N)COC | C=CC[CH]COC + [NH2] | 88.1
phenyl: C=CCC(N)Cc1ccccc1 | C=CC[CH]Cc1ccccc1 + [NH2] | 88.1
acetyl: C=CCC(N)CC(C)=O | C=CC[CH]CC(C)=O + [NH2] | 88.1
amino: C=CCC(N)CN | C=CC[CH]CN + [NH2] | 88.4
cyano: C=CCC(N)CC#N | C=CC[CH]CC#N + [NH2] | 88.5
hydroxy: C=CCC(N)CO | C=CC[CH]CO + [NH2] | 88.6
acetamido: C=CCC(N)CNC(C)=O | C=CC[CH]CNC(C)=O + [NH2] | 88.8
carboxy: C=CCC(N)CC(=O)O | C=CC[CH]CC(=O)O + [NH2] | 88.9
hydroxymethyl: C=CCC(N)CCO | C=CC[CH]CCO + [NH2] | 89.0
carbamoyl: C=CCC(N)CC(N)=O | C=CC[CH]CC(N)=O + [NH2] | 89.5

hydroxy: OCNc1cccc(Cl)c1 | OCNc1[c]c(Cl)ccc1 + [H] | 113.6
methylsulfonyl: CS(=O)(=O)CNc1cccc(Cl)c1 | CS(=O)(=O)CNc1[c]c(Cl)ccc1 + [H] | 113.8
amino: NCNc1cccc(Cl)c1 | NCNc1[c]c(Cl)ccc1 + [H] | 113.8
trifluoromethyl: FC(F)(F)CNc1cccc(Cl)c1 | FC(F)(F)CNc1[c]c(Cl)ccc1 + [H] | 113.9
benzyl: Clc1cccc(NCCc2ccccc2)c1 | Clc1[c]c(NCCc2ccccc2)ccc1 + [H] | 113.9
dimethylamino: CN(C)CNc1cccc(Cl)c1 | CN(C)CNc1[c]c(Cl)ccc1 + [H] | 114.2
aminomethyl: NCCNc1cccc(Cl)c1 | NCCNc1[c]c(Cl)ccc1 + [H] | 114.2
cyano: N#CCNc1cccc(Cl)c1 | N#CCNc1[c]c(Cl)ccc1 + [H] | 114.2
ethynyl: C#CCNc1cccc(Cl)c1 | C#CCNc1[c]c(Cl)ccc1 + [H] | 114.3
cyclopropyl: Clc1cccc(NCC2CC2)c1 | Clc1[c]c(NCC2CC2)ccc1 + [H] | 114.4
acetoxy: CC(=O)OCNc1cccc(Cl)c1 | CC(=O)OCNc1[c]c(Cl)ccc1 + [H] | 114.4
nitro: O=[N+]([O-])CNc1cccc(Cl)c1 | O=[N+]([O-])CNc1[c]c(Cl)ccc1 + [H] | 114.4
vinyl: C=CCNc1cccc(Cl)c1 | C=CCNc1[c]c(Cl)ccc1 + [H] | 114.4
methyl: CCNc1cccc(Cl)c1 | CCNc1[c]c(Cl)ccc1 + [H] | 114.5
acetyl: CC(=O)CNc1cccc(Cl)c1 | CC(=O)CNc1[c]c(Cl)ccc1 + [H] | 114.5
phenyl: Clc1cccc(NCc2ccccc2)c1 | Clc1[c]c(NCc2ccccc2)ccc1 + [H] | 114.5
formyl: O=CCNc1cccc(Cl)c1 | O=CCNc1[c]c(Cl)ccc1 + [H] | 114.5
carboxy: O=C(O)CNc1cccc(Cl)c1 | O=C(O)CNc1[c]c(Cl)ccc1 + [H] | 114.6
chloro: ClCNc1cccc(Cl)c1 | ClCNc1[c]c(Cl)ccc1 + [H] | 114.6
carbamoyl: NC(=O)CNc1cccc(Cl)c1 | NC(=O)CNc1[c]c(Cl)ccc1 + [H] | 115.0

carbamoyl: NC(=O)c1cccnc1O | NC(=O)c1[c]ccnc1O + [H] | 110.2
tert-butyl: CC(C)(C)c1cccnc1O | CC(C)(C)c1[c]ccnc1O + [H] | 111.0
isopropyl: CC(C)c1cccnc1O | CC(C)c1[c]ccnc1O + [H] | 112.0
cyclopropyl: Oc1ncccc1C1CC1 | Oc1ncc[c]c1C1CC1 + [H] | 112.0
vinyl: C=Cc1cccnc1O | C=Cc1[c]ccnc1O + [H] | 112.1
dimethylamino: CN(C)c1cccnc1O | CN(C)c1[c]ccnc1O + [H] | 112.1
aminomethyl: NCc1cccnc1O | NCc1[c]ccnc1O + [H] | 112.3
ethyl: CCc1cccnc1O | CCc1[c]ccnc1O + [H] | 112.4
H: Oc1ccccn1 (2-hydroxypyridine) | Oc1c[c]ccn1 + [H] | 112.5
benzyl: Oc1ncccc1Cc1ccccc1 | Oc1ncc[c]c1Cc1ccccc1 + [H] | 112.5
methyl: Cc1cccnc1O | Cc1[c]ccnc1O + [H] | 112.5
phenyl: Oc1ncccc1-c1ccccc1 | Oc1ncc[c]c1-c1ccccc1 + [H] | 112.5
mercapto: Oc1ncccc1S | Oc1ncc[c]c1S + [H] | 113.2
hydroxymethyl: OCc1cccnc1O | OCc1[c]ccnc1O + [H] | 113.5
acetamido: CC(=O)Nc1cccnc1O | CC(=O)Nc1[c]ccnc1O + [H] | 113.7
bromo: Oc1ncccc1Br | Oc1ncc[c]c1Br + [H] | 113.8
methylsulfonyl: CS(=O)(=O)c1cccnc1O | CS(=O)(=O)c1[c]ccnc1O + [H] | 113.9
chloro: Oc1ncccc1Cl | Oc1ncc[c]c1Cl + [H] | 114.3
hydroxy: Oc1cccnc1O | Oc1[c]ccnc1O + [H] | 114.8
nitro: O=[N+]([O-])c1cccnc1O | O=[N+]([O-])c1[c]ccnc1O + [H] | 115.1